# Computed enthalpies of isomers of C7H18N2SSi (gas phase, 298.15 K, ±0.5 kcal/mol)

| isomer | ΔH relative to the lowest isomer listed (kcal/mol) |
| --- | --- |
| CC(C)NC(=S)N[Si](C)(C)C | 0.0 |
| C[Si](C)(C)NN[C@@H]1CCSC1 | 37.6 |